Electron affinities of radicals, calculated (isolated molecules, 298.15 K, ±0.6 kcal/mol):

{"radical": "N#Cc1ccc(C([O])(C#N)CBr)cc1", "anion": "N#Cc1ccc(C([O-])(C#N)CBr)cc1", "electron_affinity_kcal_per_mol": 92.2}